Geometry of CC(C)(C)C[Si@](C)(CC=O)[C@@H]1CCOCO1, C12H24O3Si (calculated, isolated molecules, Å, at the energy minimum):

Rotational constants (GHz): 0.705, 0.290, 0.249

40
C12H24O3Si
H 3.6995 -2.5612 -2.1244
C -0.6633 0.5403 1.0079
C -0.8577 -2.1426 -0.5541
H 4.3571 -0.0526 0.3157
C 4.0239 0.3140 -0.6635
C -2.1787 2.4081 0.2525
H 2.2623 1.1471 -1.5494
C 1.7298 -0.6026 -0.4048
H -0.1927 1.4490 -2.2141
C -0.3933 -2.8883 0.6450
H -3.2068 2.1072 2.7403
H -3.1554 2.8773 0.3809
C 3.4850 -1.8257 -1.3559
O 2.1048 -1.5769 -1.3933
Si -0.1474 -0.3851 -0.5403
H 4.6411 1.1627 -0.9473
H -1.6118 0.4158 -2.3806
C 2.5479 0.6704 -0.6099
H -0.4932 -2.6207 -1.4645
H 3.7525 -2.2058 -0.3579
H 2.3620 1.3744 0.2040
C -2.0591 1.1775 1.1490
O 4.2476 -0.6919 -1.6418
H -2.0674 2.1523 -0.8005
H 1.9762 -1.0115 0.5902
H -1.4588 2.3099 2.8997
C -2.2438 1.6124 2.6030
O -0.9709 -2.8981 1.7109
H -1.9454 -2.0863 -0.5587
H -1.4159 3.1469 0.5052
H -3.1318 -0.0761 -0.2704
H -0.0423 -0.1391 -2.9728
H -0.5329 -0.1886 1.8179
H -3.0417 -0.7475 1.3640
H 0.0896 1.3173 1.1889
H -2.2040 0.7520 3.2718
H 0.5686 -3.4202 0.5339
C -0.5408 0.4163 -2.1765
C -3.1547 0.1748 0.7924
H -4.1383 0.5953 1.0073